Bond dissociation enthalpies of c1cnc2csnc2c1, calculated (gas phase, 298.15 K, ±0.02 eV)

bond	radicals formed	bond dissociation enthalpy (eV)
C-H	[c]1ccc2nscc2n1 + hydrogen atom, [H]	4.620
C-H	[c]1cnc2csnc2c1 + hydrogen atom, [H]	4.906
C-H	[c]1ccnc2csnc12 + hydrogen atom, [H]	4.938
C-H	[c]1snc2cccnc12 + hydrogen atom, [H]	5.148